Computed positions (Å) and forces (meV/Å, ±9), distorted molecules. Atoms in the order of the SMILES, hydrogens last

C=C[C@H](C=O)C1CCC1

Energy above the relaxed shape: 517 meV

21
positions, forces
C 0.454 -2.951 -0.011 -13 -1 32
C 0.410 -1.823 0.696 -6 -40 2
C 0.825 -0.475 0.178 -74 44 250
C 2.076 -0.053 0.922 25 12 23
O 2.134 0.879 1.685 26 -9 -18
C -0.280 0.553 0.296 -819 387 3143
C -0.086 1.931 -0.372 -48 63 218
C -1.577 1.895 -0.768 -24 -5 5
C -1.546 0.363 -0.566 -72 46 187
H 0.797 -2.958 -1.037 12 1 -26
H 0.142 -3.894 0.415 4 14 -7
H 0.056 -1.846 1.722 1 19 -11
H 1.113 -0.592 -0.874 -33 36 -17
H 2.964 -0.686 0.736 -12 -1 1
H -0.601 0.714 1.556 954 -489 -3700
H 0.271 2.747 0.251 -6 -18 -31
H 0.557 1.845 -1.249 19 -37 -11
H -1.855 2.273 -1.748 4 -2 -16
H -2.196 2.377 -0.013 14 -4 -2
H -2.410 -0.117 -0.113 4 -2 -13
H -1.303 -0.154 -1.496 43 -14 -10

O=P(O)(O)[C@H]1CCC[C@@H]1c1ccccc1

Energy above the relaxed shape: 1906 meV

30
positions, forces
O -2.319 -0.802 -2.910 525 1840 1720
P -1.742 -0.027 -1.761 1246 -3158 -2992
O -1.467 1.505 -1.942 -2349 2230 -2353
O -2.554 -0.211 -0.477 -766 196 2596
C -0.052 -0.570 -1.407 -981 -725 4611
C 0.882 -0.603 -2.471 872 -1604 -5890
C 2.299 -0.657 -1.953 1883 -689 2191
C 2.220 -0.308 -0.381 -2432 3489 -3211
C 0.732 0.296 -0.311 -267 -990 323
C 0.096 0.340 1.072 261 -1198 32
C 0.034 -0.869 1.865 2075 1034 -3370
C -0.483 -0.888 3.051 -2949 1687 4819
C -1.081 0.373 3.600 117 -4166 1332
C -1.125 1.481 2.891 1191 2226 -3061
C -0.471 1.472 1.598 -583 613 -632
H -2.160 1.898 -2.611 2008 -1013 1900
H -2.154 0.116 0.370 -348 -269 -1107
H -0.086 -1.600 -0.960 -486 662 -255
H 0.694 -1.546 -3.171 244 1948 1306
H 0.708 0.267 -3.168 477 -646 672
H 2.968 0.043 -2.442 -103 216 -120
H 2.846 -1.648 -2.023 -1042 890 -216
H 2.911 0.465 -0.040 151 -422 -45
H 2.185 -1.132 0.207 470 -2534 1716
H 0.653 1.281 -0.711 575 990 -239
H 0.572 -1.729 1.553 126 -736 -703
H -0.555 -1.813 3.660 206 857 -432
H -1.546 0.303 4.576 68 71 -3
H -1.540 2.445 3.156 -183 -340 547
H -0.490 2.355 0.921 -5 -457 862

OB(O)[C@H]1C=C(Br)C1

Energy above the relaxed shape: 224 meV

14
positions, forces
O -1.470 -0.257 1.550 1442 -522 -490
B -1.424 0.024 0.233 165 169 -1120
O -2.526 0.608 -0.362 343 4 -625
C -0.087 -0.278 -0.589 -654 467 -66
C 0.881 0.904 -0.614 -1797 2805 -1420
C 1.804 0.281 0.041 2288 -1649 1443
Br 3.572 0.708 0.640 -784 -48 -249
C 1.051 -1.017 0.169 668 -38 -1960
H -2.263 0.021 1.944 -1556 512 812
H -2.427 0.782 -1.319 0 -241 1072
H -0.287 -0.642 -1.616 93 -67 515
H 0.788 1.946 -0.974 53 -830 121
H 0.825 -1.323 1.136 -400 -579 1689
H 1.451 -1.834 -0.437 136 16 277

C#C[C@H]1NC(=O)[C@H]1c1ccc(C(F)(F)F)cc1

Energy above the relaxed shape: 2216 meV

25
positions, forces
C -2.129 2.122 0.715 85 1413 958
C -2.423 1.265 -0.078 728 70 516
C -2.549 0.181 -1.015 -4111 -1844 4387
N -2.529 0.525 -2.319 2156 611 -6061
C -1.386 -0.257 -2.646 -3047 512 2580
O -0.831 -0.435 -3.652 1790 -400 -2411
C -1.391 -0.847 -1.179 991 5473 -1601
C -0.208 -0.712 -0.386 3828 2296 1514
C 0.024 -1.467 0.789 -1584 1574 -3739
C 1.107 -1.270 1.538 3138 1566 1820
C 2.014 -0.249 1.204 242 -656 -142
C 3.227 -0.089 2.141 -228 1475 -2568
F 3.923 -1.134 2.407 807 -3080 -195
F 2.906 0.374 3.299 -1262 1478 2054
F 4.121 0.758 1.586 -126 675 -268
C 1.833 0.536 -0.005 5857 350 5068
C 0.808 0.365 -0.732 -7085 -4010 -2192
H -1.943 2.966 1.392 -209 -1039 -741
H -3.565 -0.383 -0.744 1889 863 -228
H -2.967 1.201 -2.988 258 -825 1635
H -1.713 -1.759 -1.153 -2206 -5405 -48
H -0.686 -2.166 1.036 -1474 -1672 624
H 1.282 -1.839 2.453 -57 95 -323
H 2.617 1.248 -0.271 -299 -171 204
H 0.642 0.873 -1.640 -81 650 -845

C#CC[C@H](C(=O)O)C(C)C

Energy above the relaxed shape: 1602 meV

22
positions, forces
C 0.848 1.536 3.050 2871 110 4060
C 0.190 1.513 2.073 -2081 -48 -4146
C -0.589 1.470 0.768 196 2984 1427
C 0.063 0.706 -0.327 1298 1706 -1615
C -0.795 0.677 -1.588 475 678 4014
O -1.978 0.581 -1.467 -1446 -337 -1277
O -0.092 0.883 -2.654 -2432 -129 -4367
C 0.458 -0.630 0.060 608 -4683 1317
C -0.732 -1.531 0.659 685 266 -5496
C 1.183 -1.415 -1.129 776 -1239 4635
H 1.506 1.562 3.955 -1236 -44 -1536
H -0.835 2.582 0.451 468 -2237 598
H -1.496 0.983 0.992 -1343 -235 183
H 0.982 1.222 -0.631 -1 76 122
H -0.852 0.851 -3.400 2581 178 1855
H 1.145 -0.603 0.935 -34 382 -744
H -1.135 -1.084 1.466 -1361 1275 2789
H -1.534 -1.622 -0.166 989 108 1351
H -0.389 -2.516 0.854 437 -744 376
H 1.488 -2.484 -0.712 -51 2373 -745
H 0.479 -1.663 -1.821 -1778 -255 -2397
H 2.000 -0.815 -1.484 379 -186 -404

C#Cc1ccc(-c2ccc(OC)cc2)s1

Energy above the relaxed shape: 487 meV

25
positions, forces
C 4.360 4.167 1.860 3589 2270 2247
C 3.498 3.610 1.296 -2334 -1376 -1261
C 2.437 2.960 0.680 -1179 -559 -1619
C 1.667 3.403 -0.396 -417 59 445
C 0.678 2.476 -0.841 1710 -1014 2035
C 0.768 1.279 -0.097 -927 667 -1186
C -0.089 0.086 -0.258 727 942 -508
C -0.304 -0.793 0.771 689 -33 2922
C -1.091 -1.921 0.672 -1032 -102 -3147
C -1.686 -2.197 -0.619 634 636 1359
O -2.506 -3.269 -0.840 661 1518 -1823
C -2.732 -4.147 0.182 -520 -688 1661
C -1.440 -1.297 -1.693 -228 -1091 1852
C -0.663 -0.180 -1.499 -89 -563 331
S 2.003 1.334 1.069 206 155 271
H 5.164 4.683 2.366 -540 -358 -349
H 1.726 4.419 -0.767 204 -130 -35
H -0.032 2.669 -1.599 -572 85 -565
H 0.142 -0.584 1.802 -573 -171 -1581
H -1.297 -2.553 1.486 -2 -507 864
H -1.791 -4.562 0.578 -314 -100 -163
H -3.252 -3.628 1.012 160 -362 -191
H -3.395 -4.938 -0.204 460 301 184
H -1.880 -1.519 -2.617 -467 -193 -1168
H -0.462 0.439 -2.333 157 613 -575